**Computed geometry of C#C[C@@]1(F)C[C@@H](OC(F)(F)F)S[C@@H]1S(=O)(=O)Nc1ccccc1, C13H11F4NO3S2 (gas phase, Å, at the energy minimum)**

34
C13H11F4NO3S2
H 1.5671 -2.4261 -0.9333
H 1.7900 3.3248 1.2084
O 2.2215 1.7706 -0.6255
H -0.3320 0.7855 -0.2419
O 2.8866 -0.5989 -0.2450
O -0.9605 -2.3148 -3.0398
F -0.2104 -3.3073 -4.8842
C 0.0921 3.8317 2.4359
H 1.8650 -0.2228 2.0218
C 0.3404 0.0106 -0.6093
C -2.7757 -1.4772 -0.1063
S 0.3183 -0.0127 -2.4163
F -2.2834 -2.7590 -4.6829
H -1.7347 1.6161 4.2318
F -0.7773 -1.2439 -4.9858
H -3.8375 -1.5076 -0.0988
H 1.0863 -2.1454 -3.2256
H -0.1415 0.0512 3.1726
H 0.1606 4.8890 2.2236
C -0.8956 3.3565 3.2927
C -0.9714 1.9963 3.5682
H -1.5977 4.0416 3.7450
C 0.5019 -2.3823 -1.1504
S 1.9914 0.4922 -0.0460
C 0.9197 1.5996 2.1323
C 0.2979 -1.8331 -2.5462
C 1.0111 2.9623 1.8607
C -1.0533 -2.4003 -4.3767
C -0.1139 -1.3941 -0.1663
N 1.8635 0.6848 1.5758
C -1.5729 -1.4490 -0.1233
C -0.0731 1.1138 2.9802
H 0.0551 -3.3684 -1.0578
F 0.3626 -1.6836 1.1125

Rotational constants (GHz): 0.476, 0.128, 0.120